Vibrations, calculated (gas phase, harmonic)

CC(C)(C)[C@H]1C[C@@H]2CCCC[C@@H]21, C12H22:

Vibrational wavenumbers, cm⁻¹: 84, 102, 115, 188, 212, 230, 265, 277, 298, 313, 323, 339, 372, 396, 424, 445, 491, 509, 616, 660, 730, 788, 810, 861, 871, 905, 921, 947, 948, 954, 957, 958, 989, 1012, 1034, 1041, 1061, 1071, 1082, 1110, 1133, 1152, 1164, 1192, 1219, 1242, 1254, 1262, 1276, 1279, 1301, 1310, 1321, 1337, 1359, 1376, 1381, 1384, 1390, 1399, 1401, 1404, 1428, 1484, 1485, 1488, 1491, 1492, 1493, 1498, 1508, 1512, 1515, 1524, 3010, 3013, 3015, 3020, 3022, 3022, 3024, 3030, 3040, 3052, 3057, 3068, 3074, 3074, 3078, 3096, 3097, 3101, 3102, 3103, 3106, 3110
Zero-point energy: 834 kJ/mol
Entropy at 298.15 K (vibrations below 60 cm^-1 counted as 60): 443.7 J/(mol K)
Rotational constants (GHz): 1.897, 0.578, 0.525

CC(C)(C)[C@H]1C[C@H]2NCC[C@@](CO)(C(N)=O)[C@H]2C1, C14H26N2O2:

Vibrational wavenumbers, cm⁻¹: 33, 44, 66, 93, 117, 138, 173, 188, 222, 235, 260, 262, 268, 278, 295, 309, 326, 330, 353, 372, 376, 417, 434, 449, 473, 494, 513, 521, 538, 555, 627, 640, 694, 703, 754, 791, 816, 832, 864, 880, 900, 927, 944, 948, 950, 958, 966, 985, 1008, 1025, 1035, 1048, 1066, 1080, 1097, 1109, 1125, 1138, 1145, 1166, 1173, 1179, 1206, 1217, 1251, 1258, 1264, 1273, 1278, 1289, 1302, 1318, 1334, 1341, 1347, 1361, 1373, 1383, 1396, 1398, 1400, 1404, 1412, 1423, 1430, 1457, 1464, 1487, 1491, 1493, 1493, 1495, 1503, 1508, 1514, 1515, 1518, 1525, 1630, 1716, 2946, 2963, 2981, 3002, 3022, 3025, 3032, 3035, 3042, 3047, 3063, 3074, 3085, 3094, 3096, 3098, 3099, 3103, 3106, 3110, 3115, 3136, 3383, 3516, 3677, 3728
Zero-point energy: 1045 kJ/mol
Entropy at 298.15 K (vibrations below 60 cm^-1 counted as 60): 557.5 J/(mol K)
Rotational constants (GHz): 0.641, 0.318, 0.272

CC(C)(C)[C@H]1C[C@H]2NCC[C@@H](S(=O)(=O)c3cc[nH]n3)CC[C@H]2CN1, C17H30N4O2S:

Vibrational wavenumbers, cm⁻¹: 22, 28, 46, 55, 83, 85, 104, 144, 158, 165, 175, 185, 223, 234, 250, 259, 266, 278, 285, 293, 313, 317, 332, 346, 350, 367, 386, 390, 401, 427, 446, 459, 478, 507, 525, 548, 560, 567, 609, 634, 639, 667, 707, 729, 755, 768, 778, 790, 819, 824, 848, 873, 883, 899, 936, 943, 947, 952, 956, 962, 971, 973, 982, 1003, 1025, 1037, 1053, 1064, 1066, 1080, 1082, 1092, 1112, 1132, 1152, 1157, 1163, 1182, 1196, 1198, 1213, 1219, 1244, 1250, 1258, 1270, 1277, 1284, 1289, 1305, 1309, 1316, 1333, 1349, 1358, 1362, 1372, 1373, 1380, 1387, 1391, 1397, 1399, 1401, 1405, 1410, 1422, 1428, 1435, 1437, 1478, 1483, 1486, 1487, 1489, 1491, 1493, 1495, 1498, 1499, 1502, 1512, 1513, 1522, 1528, 1550, 2886, 2948, 2982, 3010, 3017, 3022, 3024, 3024, 3027, 3031, 3043, 3057, 3061, 3072, 3073, 3078, 3094, 3094, 3098, 3102, 3106, 3109, 3112, 3133, 3137, 3270, 3292, 3519, 3525, 3672
Zero-point energy: 1248 kJ/mol
Entropy at 298.15 K (vibrations below 60 cm^-1 counted as 60): 654.9 J/(mol K)
Rotational constants (GHz): 0.403, 0.138, 0.122

CC(C)(C)[C@H]1C[C@@H]2NCC[C@H](S(=O)(=O)c3cc[nH]n3)CC[C@H]2CN1, C17H30N4O2S:

Vibrational wavenumbers, cm⁻¹: 25, 33, 36, 44, 58, 66, 101, 105, 148, 161, 176, 195, 197, 220, 234, 250, 259, 277, 284, 285, 308, 319, 332, 341, 359, 369, 385, 395, 410, 430, 447, 452, 473, 510, 525, 534, 556, 562, 569, 616, 636, 663, 711, 716, 751, 764, 782, 789, 820, 840, 877, 885, 888, 918, 940, 941, 944, 950, 952, 958, 966, 974, 993, 999, 1030, 1041, 1054, 1063, 1065, 1078, 1094, 1101, 1121, 1138, 1144, 1156, 1173, 1175, 1184, 1198, 1215, 1220, 1236, 1242, 1258, 1269, 1271, 1276, 1284, 1305, 1305, 1315, 1326, 1339, 1349, 1360, 1372, 1373, 1384, 1388, 1392, 1394, 1396, 1398, 1408, 1408, 1411, 1419, 1425, 1441, 1484, 1486, 1487, 1487, 1490, 1491, 1494, 1495, 1504, 1510, 1515, 1517, 1518, 1524, 1531, 1548, 2906, 2985, 3004, 3006, 3019, 3020, 3025, 3030, 3034, 3037, 3043, 3056, 3065, 3075, 3077, 3085, 3092, 3093, 3097, 3100, 3109, 3116, 3116, 3119, 3120, 3270, 3294, 3521, 3546, 3673
Zero-point energy: 1247 kJ/mol
Entropy at 298.15 K (vibrations below 60 cm^-1 counted as 60): 667.3 J/(mol K)
Rotational constants (GHz): 0.492, 0.102, 0.094

CC(C)(C)[C@H]1C[C@H]2[C@H](OC(F)(F)F)CO[C@H]2C1, C12H19F3O2:

Vibrational wavenumbers, cm⁻¹: 29, 36, 46, 55, 83, 120, 179, 192, 226, 234, 255, 268, 282, 309, 319, 355, 366, 377, 419, 454, 473, 492, 520, 530, 603, 614, 642, 668, 711, 760, 794, 836, 872, 883, 913, 941, 947, 949, 953, 959, 974, 1016, 1028, 1033, 1045, 1050, 1066, 1100, 1114, 1120, 1135, 1177, 1198, 1207, 1243, 1250, 1255, 1267, 1277, 1281, 1285, 1306, 1319, 1325, 1342, 1343, 1356, 1371, 1393, 1397, 1402, 1404, 1425, 1431, 1488, 1491, 1493, 1494, 1499, 1511, 1514, 1516, 1526, 2986, 2995, 3024, 3026, 3028, 3035, 3049, 3092, 3097, 3100, 3101, 3103, 3105, 3108, 3111, 3114, 3119, 3125, 3138
Zero-point energy: 799 kJ/mol
Entropy at 298.15 K (vibrations below 60 cm^-1 counted as 60): 539.4 J/(mol K)
Rotational constants (GHz): 1.004, 0.223, 0.205

CC(C)(C)[C@H]1C[C@H]2[C@@H](C1)OC[C@@H]2OC(F)(F)F, C12H19F3O2:

Vibrational wavenumbers, cm⁻¹: 22, 29, 47, 70, 82, 146, 166, 214, 233, 240, 258, 270, 281, 308, 324, 344, 362, 378, 406, 446, 455, 484, 502, 546, 586, 616, 634, 681, 688, 798, 803, 834, 846, 878, 897, 930, 948, 949, 954, 960, 995, 1006, 1037, 1042, 1053, 1061, 1102, 1118, 1122, 1127, 1159, 1182, 1188, 1216, 1240, 1248, 1257, 1272, 1281, 1295, 1301, 1307, 1318, 1323, 1330, 1352, 1358, 1367, 1382, 1399, 1402, 1404, 1431, 1432, 1479, 1489, 1492, 1494, 1504, 1514, 1515, 1521, 1526, 3000, 3005, 3023, 3026, 3032, 3034, 3051, 3055, 3082, 3097, 3099, 3100, 3103, 3104, 3109, 3111, 3115, 3120, 3133
Zero-point energy: 799 kJ/mol
Entropy at 298.15 K (vibrations below 60 cm^-1 counted as 60): 536.4 J/(mol K)
Rotational constants (GHz): 0.815, 0.262, 0.225